Computed electron affinities of radicals (gas phase, 298.15 K, ±0.6 kcal/mol)

radical	anion	electron affinity (kcal/mol)
[O]C(=O)N1C(C(F)F)CC2CCCC21	O=C([O-])N1C(C(F)F)CC2CCCC21	85.5